Geometry and vibrations, calculated (gas phase, Å, at the energy minimum):

**O=C(CCF)CB(O)O, C4H8BFO3**

17
O=C(CCF)CB(O)O C4H8BFO3
O 0.2074 -0.6705 -1.3034
C -2.3908 -1.1512 -0.6075
H 0.7460 1.8928 -0.3745
H -1.9441 -2.1381 -0.5126
F -3.6674 -1.2020 -0.0641
B 2.2195 0.5402 0.4542
O 2.7769 -0.3720 -0.3757
C -1.5922 -0.1098 0.1377
H -2.4829 -0.9067 -1.6630
C -0.1824 0.0182 -0.3744
H 0.2912 1.3745 1.2315
O 2.9545 1.0985 1.4529
H -2.0755 0.8675 0.0683
H 2.1196 -0.6845 -1.0136
H 3.8570 0.7714 1.4496
H -1.5513 -0.3513 1.2024
C 0.7144 1.0230 0.2923

Vibrational wavenumbers, cm⁻¹: 26, 76, 90, 109, 142, 231, 300, 348, 406, 422, 488, 502, 606, 689, 756, 777, 809, 860, 908, 1032, 1034, 1040, 1087, 1117, 1121, 1161, 1239, 1266, 1315, 1361, 1384, 1433, 1445, 1466, 1470, 1527, 1736, 3025, 3045, 3084, 3085, 3114, 3142, 3700, 3852
Zero-point energy: 82.7 kcal/mol
Entropy at 298.15 K (vibrations below 60 cm^-1 counted as 60): 412.3 J/(mol K)
Rotational constants (GHz): 4.386, 0.631, 0.577

**2-(2-hydroxyethyl)furan (OCCc1ccco1), C6H8O2**

16
OCCc1ccco1 C6H8O2
H -1.2640 1.3129 -0.8738
C 0.1725 -2.2689 -0.5731
H -1.6731 -2.9997 0.3050
C 0.7714 1.0426 0.6405
H -1.6337 -0.5411 1.5371
H 0.9631 2.9394 -0.3639
H 1.8432 0.9665 0.8314
C -0.9377 -2.2228 0.1991
H 0.2964 1.4745 1.5203
H 1.0175 1.5397 -1.4415
O -0.8466 2.1744 -0.7888
O 0.8824 -1.1125 -0.4623
C -0.9181 -0.9398 0.8396
C 0.2062 -0.3101 0.4110
H 0.5885 -3.0144 -1.2245
C 0.5321 1.9593 -0.5561

Vibrational wavenumbers, cm⁻¹: 48, 93, 173, 277, 346, 372, 484, 611, 638, 696, 750, 819, 872, 880, 900, 921, 974, 1020, 1050, 1094, 1112, 1177, 1198, 1222, 1244, 1292, 1365, 1385, 1421, 1433, 1469, 1521, 1553, 1643, 3027, 3054, 3110, 3118, 3257, 3269, 3293, 3808
Zero-point energy: 82.9 kcal/mol
Entropy at 298.15 K (vibrations below 60 cm^-1 counted as 60): 359.7 J/(mol K)
Rotational constants (GHz): 4.519, 1.381, 1.286